# Computed conformers (gas phase, atoms numbered as in the SMILES, hydrogens last, machine-learned potential, ±0.4 kJ/mol)

## C=CO[C@H](/C=C\C=O)c1ccc(C)cc1

| conformer | shape | energy above the lowest (kJ/mol) |
| --- | --- | --- |
| 1 | C1-C2-O3-C4 -3°; C2-O3-C4-C5 -166°; O3-C4-C5-C6 140°; C5-C6-C7-O8 16°; O3-C4-C9-C10 32° | 0.00 |
| 2 | C1-C2-O3-C4 -3°; C2-O3-C4-C5 -166°; O3-C4-C5-C6 142°; C5-C6-C7-O8 13°; O3-C4-C9-C10 34° | 0.03 |
| 3 | C1-C2-O3-C4 -1°; C2-O3-C4-C5 -77°; O3-C4-C5-C6 143°; C5-C6-C7-O8 11°; O3-C4-C9-C10 -148° | 1.47 |
| 4 | C1-C2-O3-C4 -3°; C2-O3-C4-C5 -167°; O3-C4-C5-C6 138°; C5-C6-C7-O8 176°; O3-C4-C9-C10 -151° | 2.62 |
| 5 | C1-C2-O3-C4 0°; C2-O3-C4-C5 -76°; O3-C4-C5-C6 140°; C5-C6-C7-O8 179°; O3-C4-C9-C10 36° | 5.10 |

## N#Cc1ccnc(S(=O)(=O)N[C@H]2CCc3ccccc3N2)c1

| conformer | shape | energy above the lowest (kJ/mol) |
| --- | --- | --- |
| 1 | N6-C7-S8-O9 169°; C7-S8-N11-C12 -97°; S8-N11-C12-C13 164° | 0.00 |
| 2 | N6-C7-S8-O9 -163°; C7-S8-N11-C12 84°; S8-N11-C12-C13 142°; hydrogen bond N21-H···N6 2.16 Å | 0.31 |
| 3 | N6-C7-S8-O9 146°; C7-S8-N11-C12 59°; S8-N11-C12-C13 125°; hydrogen bond N21-H···N6 2.28 Å | 3.66 |
| 4 | N6-C7-S8-O9 141°; C7-S8-N11-C12 61°; S8-N11-C12-C13 124°; hydrogen bond N21-H···N6 2.28 Å | 3.76 |

## C=C[C@H]1C[C@@H](C(C)C)OC1=O

| conformer | shape | energy above the lowest (kJ/mol) |
| --- | --- | --- |
| 1 | C1-C2-C3-C4 16°; C4-C5-C6-C7 -61° | 0.00 |
| 2 | C1-C2-C3-C4 119°; C4-C5-C6-C7 -61° | 1.93 |
| 3 | C1-C2-C3-C4 15°; C4-C5-C6-C7 -65° | 2.97 |
| 4 | C1-C2-C3-C4 16°; C4-C5-C6-C7 -175° | 3.66 |
| 5 | C1-C2-C3-C4 -116°; C4-C5-C6-C7 177° | 5.52 |

## O=C(CF)Nc1cccc([N+](=O)[O-])c1

| conformer | shape | energy above the lowest (kJ/mol) |
| --- | --- | --- |
| 1 | O1-C2-C3-F4 -180°; O1-C2-N5-C6 0°; C2-N5-C6-C7 -1°; C9-C10-N11-O12 0° | 0.00 |
| 2 | O1-C2-C3-F4 180°; O1-C2-N5-C6 0°; C2-N5-C6-C7 -180°; C9-C10-N11-O12 -180° | 2.79 |
| 3 | O1-C2-C3-F4 2°; O1-C2-N5-C6 0°; C2-N5-C6-C7 -180°; C9-C10-N11-O12 2° | 27.95 |